Geometry, calculated (isolated molecules, Å, at the energy minimum)

22
C4H6BN3O7S
O -4.61 0.00 2.45
H -3.61 0.08 -0.56
C -1.08 -0.13 -0.17
B -3.64 -0.44 1.61
O -1.86 0.83 0.26
O 1.26 -0.57 -0.67
H -3.74 1.49 0.50
H 4.77 1.29 -2.05
C 0.31 0.36 -0.38
H -4.82 -0.64 3.13
O 4.24 -1.33 -0.03
N 0.77 1.56 -0.33
N 4.93 0.68 -1.26
H -2.45 -1.88 1.12
N 2.13 1.46 -0.62
C -3.28 0.51 0.39
H 5.08 1.15 -0.38
S 3.91 -0.56 -1.17
C 2.35 0.20 -0.80
O 3.78 -1.12 -2.47
O -1.39 -1.28 -0.40
O -3.06 -1.64 1.83

Structure: NS(=O)(=O)c1nnc(C(=O)OCB(O)O)o1

38
C13H14N6O4S
H 1.95 5.30 -2.19
H -0.06 3.84 -1.79
H -0.18 4.50 -0.14
C 1.79 0.81 3.05
O 1.67 0.57 -0.47
H 0.83 -1.44 5.17
N 1.45 2.50 0.71
H 3.52 4.68 -0.32
O -3.96 -6.18 -1.50
C 1.21 0.39 1.86
C 0.30 -1.45 3.09
H -3.14 -4.85 -4.46
C 2.45 4.68 -0.15
H -0.22 -0.67 -0.23
C 1.53 5.36 -1.19
N 1.67 0.17 4.21
C 0.44 -0.78 1.88
N -2.05 -2.06 -1.35
H -0.30 -2.34 3.14
C -2.45 -4.12 -1.73
H -4.59 -4.70 -3.60
N -3.75 -5.24 -3.75
H 1.21 6.38 -1.00
H 1.14 2.89 1.58
C -1.52 -2.78 -0.42
C 1.46 1.15 0.58
O -1.82 -6.39 -2.76
H 2.42 1.69 3.06
C 0.50 4.23 -0.94
S -2.99 -5.67 -2.40
C -0.24 -1.28 0.67
H 2.25 5.06 0.85
H 2.12 2.79 -1.20
O -1.74 -4.11 -0.59
C 0.93 -0.94 4.22
N -0.83 -2.42 0.72
C 1.67 3.38 -0.40
N -2.67 -2.95 -2.22

Structure: NS(=O)(=O)c1nnc(/N=C/c2ccncc2C(=O)NC2CCC2)o1